## Geometry and vibrations, computed (isolated molecules, Å, at the energy minimum)

### COc1cc2ccc(SC)cc2o1, C10H10O2S

Vibrational wavenumbers, cm⁻¹: 23, 61, 111, 147, 156, 176, 203, 231, 245, 307, 365, 390, 394, 443, 530, 593, 624, 682, 685, 703, 732, 736, 764, 829, 848, 890, 933, 963, 975, 984, 993, 1080, 1100, 1142, 1176, 1189, 1213, 1239, 1260, 1305, 1353, 1360, 1388, 1454, 1474, 1478, 1490, 1503, 1503, 1515, 1619, 1654, 1661, 3037, 3047, 3110, 3142, 3145, 3178, 3184, 3201, 3216, 3277
Zero-point energy: 112.1 kcal/mol
Entropy at 298.15 K (vibrations below 60 cm^-1 counted as 60): 455.9 J/(mol K)
Rotational constants (GHz): 2.491, 0.318, 0.294

23
COc1cc2ccc(SC)cc2o1 C10H10O2S
C -0.06 0.33 0.73
C 0.32 1.86 -0.89
H 0.64 4.66 -0.75
H -0.60 -4.54 -0.42
H 2.05 5.21 0.19
C -0.22 0.55 -0.64
H 0.37 2.39 -1.82
C -1.24 -1.61 -0.77
C -0.45 -0.83 1.39
H -1.74 -2.39 -1.34
O 0.54 1.41 1.32
H -0.98 -0.32 -2.47
H 0.54 -4.24 0.92
C -1.05 -1.81 0.61
S -1.63 -3.29 1.39
C -0.83 -0.45 -1.40
H 2.24 3.93 -1.04
C -0.49 -4.49 0.66
H -0.30 -0.96 2.45
C 1.58 4.36 -0.29
H -0.74 -5.46 1.09
C 0.74 2.30 0.32
O 1.32 3.41 0.75

### COc1ccc2cc(-c3ccccc3)oc2c1, C15H12O2

Vibrational wavenumbers, cm⁻¹: 23, 55, 89, 90, 150, 207, 212, 256, 281, 303, 337, 364, 406, 443, 449, 497, 518, 548, 607, 626, 636, 663, 692, 700, 750, 771, 772, 804, 831, 837, 847, 855, 930, 935, 961, 969, 988, 1004, 1016, 1042, 1061, 1073, 1100, 1133, 1173, 1183, 1186, 1195, 1202, 1229, 1247, 1301, 1305, 1339, 1342, 1364, 1387, 1465, 1477, 1487, 1506, 1518, 1527, 1534, 1610, 1634, 1641, 1657, 1671, 3019, 3086, 3158, 3182, 3188, 3193, 3198, 3208, 3212, 3214, 3235, 3260
Zero-point energy: 144.6 kcal/mol
Entropy at 298.15 K (vibrations below 60 cm^-1 counted as 60): 480.8 J/(mol K)
Rotational constants (GHz): 1.538, 0.211, 0.185

29
COc1ccc2cc(-c3ccccc3)oc2c1 C15H12O2
C 0.34 -0.30 -2.37
C 1.63 0.10 2.61
C -2.43 0.16 -1.88
H 1.44 -1.62 -4.50
C -0.04 0.47 4.80
H -3.48 0.33 -1.71
C 1.09 -0.72 -5.01
C 2.17 0.16 3.89
H 2.28 -0.05 1.76
C -0.31 0.16 1.08
H -2.62 -0.04 -4.01
C -0.58 0.41 3.52
H 1.39 -0.46 -2.52
H 3.23 0.06 4.03
C 0.26 0.22 2.41
C -0.17 -0.09 -1.10
C -0.59 -0.27 -3.41
C 1.33 0.35 4.99
H 1.75 0.40 5.99
H -0.69 0.62 5.65
H 1.72 0.13 -4.72
C -1.59 0.29 0.61
C -1.96 -0.05 -3.16
O -0.27 -0.46 -4.71
H -2.46 0.49 1.21
C -1.52 0.14 -0.81
H -1.64 0.50 3.38
H 1.15 -0.86 -6.08
O 0.57 -0.07 0.04

### COc1ccc2cc(Br)oc2c1, C9H7BrO2

Vibrational wavenumbers, cm⁻¹: 75, 95, 132, 186, 249, 253, 282, 290, 360, 417, 441, 496, 538, 609, 622, 639, 749, 765, 802, 831, 839, 839, 931, 963, 969, 1070, 1095, 1131, 1178, 1183, 1204, 1229, 1265, 1308, 1332, 1382, 1464, 1478, 1507, 1518, 1534, 1581, 1638, 1673, 3021, 3089, 3162, 3197, 3213, 3237, 3274
Zero-point energy: 87.7 kcal/mol
Entropy at 298.15 K (vibrations below 60 cm^-1 counted as 60): 421.6 J/(mol K)
Rotational constants (GHz): 2.224, 0.284, 0.252

19
COc1ccc2cc(Br)oc2c1 C9H7BrO2
O -2.32 0.32 1.18
Br 4.57 -1.50 -1.27
H -1.59 -0.34 3.00
H -0.07 -1.22 1.52
H 2.73 0.74 -2.74
C 2.91 -0.70 -1.12
C -0.08 1.29 -1.50
C 0.98 -0.40 -0.17
C 1.03 0.47 -1.26
H -2.05 1.81 -0.81
H -0.10 1.98 -2.33
H -3.34 -0.40 2.74
C 2.31 0.26 -1.87
H -2.29 -1.60 1.95
C -2.38 -0.56 2.28
C -0.10 -0.52 0.70
C -1.17 1.20 -0.66
C -1.18 0.30 0.43
O 2.13 -1.12 -0.08

### COc1ccc2cc(C3CC3)oc2c1, C12H12O2

Vibrational wavenumbers, cm⁻¹: 41, 74, 91, 132, 166, 219, 238, 256, 327, 351, 378, 426, 450, 514, 530, 568, 637, 649, 684, 753, 767, 792, 804, 830, 838, 840, 847, 904, 941, 955, 960, 985, 1056, 1072, 1080, 1087, 1129, 1131, 1172, 1183, 1186, 1198, 1209, 1226, 1231, 1268, 1307, 1334, 1382, 1422, 1470, 1472, 1481, 1506, 1515, 1519, 1533, 1634, 1657, 1672, 3019, 3086, 3150, 3156, 3157, 3169, 3192, 3210, 3234, 3239, 3251, 3258
Zero-point energy: 133.2 kcal/mol
Entropy at 298.15 K (vibrations below 60 cm^-1 counted as 60): 449.2 J/(mol K)
Rotational constants (GHz): 2.076, 0.344, 0.303

26
COc1ccc2cc(C3CC3)oc2c1 C12H12O2
O 0.90 -0.44 -0.60
H -3.00 0.15 2.73
H 1.03 2.66 0.47
H 1.36 1.67 -3.17
H -3.60 -4.06 1.67
C -1.33 1.07 1.73
C 2.38 1.48 -2.88
C -2.80 -3.46 1.25
C 2.61 1.01 -1.46
C 0.78 1.64 0.26
C -0.29 0.86 0.82
H 3.02 1.07 -3.65
H -0.84 -2.44 0.06
H -1.84 -3.91 1.50
C 2.99 2.40 -1.86
C -0.16 -0.41 0.26
H -1.47 2.04 2.20
H 3.41 0.30 -1.32
C -0.99 -1.49 0.53
H 4.05 2.62 -1.94
C -2.02 -1.24 1.44
H -2.91 -3.42 0.16
C 1.46 0.82 -0.58
H 2.38 3.21 -1.49
C -2.18 0.03 2.03
O -2.93 -2.18 1.82

### COc1ccc2cc(C=O)oc2c1, C10H8O3

Vibrational wavenumbers, cm⁻¹: 68, 102, 134, 171, 193, 224, 259, 292, 365, 376, 390, 447, 527, 543, 613, 617, 645, 748, 756, 774, 821, 838, 861, 861, 960, 969, 987, 1006, 1068, 1134, 1151, 1183, 1187, 1223, 1233, 1275, 1312, 1339, 1393, 1426, 1468, 1477, 1507, 1517, 1536, 1602, 1635, 1669, 1742, 2970, 3024, 3094, 3163, 3199, 3214, 3239, 3267
Zero-point energy: 99.8 kcal/mol
Entropy at 298.15 K (vibrations below 60 cm^-1 counted as 60): 424.5 J/(mol K)
Rotational constants (GHz): 2.471, 0.417, 0.357

21
COc1ccc2cc(C=O)oc2c1 C10H8O3
C -0.99 -2.43 -0.77
H 2.66 3.93 -0.10
C -1.15 -3.65 -1.56
C -0.07 -0.50 -0.34
O -1.94 -4.52 -1.28
H -0.46 2.14 2.38
C -1.16 0.23 1.68
H 1.73 3.03 -1.32
O -0.05 -1.53 -1.22
C 2.21 2.97 -0.34
H -1.87 0.09 2.48
H 2.98 2.20 -0.35
C 0.73 0.63 -0.42
C -0.38 1.36 1.63
H -2.36 -2.54 0.91
C -1.01 -0.74 0.67
C -1.60 -2.00 0.37
H 1.43 0.75 -1.23
H -0.50 -3.71 -2.44
C 0.56 1.57 0.59
O 1.25 2.73 0.67

### COc1ccc2cc(CN)oc2c1, C10H11NO2

Vibrational wavenumbers, cm⁻¹: 62, 75, 97, 155, 189, 236, 249, 258, 313, 335, 385, 436, 450, 463, 535, 575, 638, 654, 715, 753, 776, 807, 832, 838, 851, 881, 912, 954, 961, 984, 1072, 1102, 1132, 1143, 1169, 1183, 1186, 1222, 1236, 1293, 1327, 1333, 1366, 1386, 1398, 1471, 1481, 1484, 1506, 1519, 1533, 1631, 1650, 1670, 1672, 3019, 3058, 3086, 3111, 3158, 3193, 3211, 3234, 3255, 3498, 3583
Zero-point energy: 122.9 kcal/mol
Entropy at 298.15 K (vibrations below 60 cm^-1 counted as 60): 440.9 J/(mol K)
Rotational constants (GHz): 1.971, 0.433, 0.365

24
COc1ccc2cc(CN)oc2c1 C10H11NO2
N 0.83 1.58 -3.85
C 1.40 0.52 -1.67
H 0.50 0.68 -4.19
C -0.18 -1.92 1.83
C 0.10 0.13 0.05
O -1.91 -0.82 2.94
H 2.71 0.89 -3.26
H -3.36 0.46 2.21
C -0.88 0.27 1.03
C 1.84 1.36 -2.81
O 0.37 1.05 -0.91
C 0.93 -0.98 -0.07
H 0.03 2.04 -3.45
H -2.14 1.22 3.26
H -3.36 0.12 3.95
H 2.55 -1.31 -1.62
H -1.50 1.16 1.07
C -2.74 0.32 3.09
C 0.78 -2.03 0.84
H 1.41 -2.91 0.78
H -0.32 -2.71 2.55
C 1.77 -0.69 -1.21
C -1.00 -0.79 1.92
H 2.16 2.34 -2.45